Calculated conformers of O=[N+]([O-])c1ccc([C@@H](Br)C[SiH3])cc1 (gas phase, atoms numbered as in the SMILES, hydrogens last, ±0.004 eV):

conformer,shape,ΔE (eV)
1,O1-N2-C4-C5 179°; C6-C7-C8-Br9 -65°; C7-C8-C10-Si11 60°,0.000
2,O1-N2-C4-C5 0°; C6-C7-C8-Br9 116°; C7-C8-C10-Si11 178°,0.032
3,O1-N2-C4-C5 -1°; C6-C7-C8-Br9 -41°; C7-C8-C10-Si11 -55°,0.085
4,O1-N2-C4-C5 0°; C6-C7-C8-Br9 60°; C7-C8-C10-Si11 -74°,0.120